**Conformers of Cc1ccc2nc(P(C)C)sc2c1, calculated (gas phase, atoms numbered as in the SMILES, hydrogens last, from a machine-learned potential, ±0.004 eV)**

conformer: shape | energy above the lowest (eV)
1: N6-C7-P8-C9 147° | 0.000
2: N6-C7-P8-C9 -21° | 0.005